Distorted molecules: computed positions (pm), relaxed positions (pm), forces (nN, ±0.014) and work on the way back, half of force times distance (zJ); atoms in the order of the SMILES, hydrogens last

# CC#C[C@H]1NC(=O)[C@@H]1S(C)(=O)=O

21
positions, relaxed positions, forces, work
C -377.1 80.4 -164.8 -391.8 81.4 -162.0 -16.134 0.988 -3.422 114
C -275.8 37.5 -96.4 -276.3 31.5 -88.3 15.987 -8.658 10.890 66
C -183.5 -18.1 -27.1 -180.8 -9.5 -27.0 -9.034 5.980 -6.305 13
C -68.5 -53.7 48.4 -65.5 -57.5 47.4 -1.607 1.518 -4.227 -3
N -26.2 -179.9 16.0 -17.4 -191.6 11.0 4.923 -15.845 -2.554 121
C 103.8 -159.6 -28.4 107.5 -153.3 -26.3 -1.810 3.004 0.428 7
O 201.8 -226.1 -57.9 205.5 -211.8 -63.4 -2.878 1.443 0.648 3
C 60.6 -4.7 -10.7 73.4 -5.0 0.5 6.902 1.550 4.118 67
S 169.5 72.9 134.2 168.2 68.3 131.9 -2.237 1.539 -7.828 7
C 327.7 69.8 58.9 332.0 62.3 67.7 2.445 -8.866 9.021 78
O 126.0 209.1 140.7 127.4 204.9 145.3 0.011 0.396 0.915 1
O 166.5 -13.7 242.9 159.4 -20.5 244.2 -0.104 -2.686 4.060 12
H -365.5 159.5 -226.7 -366.0 171.8 -216.7 1.785 4.618 -2.729 14
H -466.8 122.6 -90.3 -473.6 104.4 -94.1 3.167 -2.039 -2.839 13
H -429.8 10.1 -243.2 -426.4 7.0 -233.5 1.548 0.874 3.021 16
H -89.5 -49.4 147.2 -79.8 -46.4 154.9 -0.055 1.617 5.392 23
H -55.5 -288.8 21.7 -58.1 -282.7 23.8 -0.242 5.860 0.732 19
H 72.9 70.7 -86.3 72.3 60.5 -86.1 -0.925 0.043 -0.771 0
H 352.8 -50.0 42.8 355.2 -40.5 41.1 -0.899 5.348 -0.168 24
H 394.0 104.8 147.3 396.5 98.0 147.7 -1.305 -0.849 -2.319 1
H 334.5 134.7 -14.8 338.3 128.3 -18.4 0.463 4.168 -6.061 -2

Sum of the work: 595 zJ. Energy above the relaxed shape: 598 zJ

# CC#CC[C@H](CO)[C@H]1CO1

22
positions, relaxed positions, forces, work
C -281.3 -53.6 196.9 -283.4 -60.5 205.2 -1.258 -4.402 5.297 38
C -144.6 -72.0 161.4 -144.6 -72.0 161.4 1.499 0.443 -1.102 0
C -29.6 -81.9 126.1 -29.6 -81.9 126.1 0.102 -0.049 0.037 0
C 110.4 -93.4 84.5 110.4 -93.4 84.5 -0.043 -0.040 0.030 0
C 147.6 -2.4 -33.6 147.6 -2.4 -33.6 0.007 -0.037 0.033 0
C 124.8 144.7 -0.9 124.8 144.7 -0.9 0.009 0.025 0.024 0
O 186.7 230.8 -94.2 186.7 230.8 -94.2 0.000 0.023 0.013 0
C 75.9 -48.1 -158.1 75.9 -48.1 -158.1 -0.032 -0.009 -0.047 0
C -58.6 -4.3 -194.7 -58.6 -4.3 -194.7 0.051 -0.063 -0.043 0
O 56.4 48.3 -263.0 56.4 48.3 -263.0 -0.034 0.004 0.014 0
H -351.9 -83.7 123.9 -351.9 -83.7 123.9 -0.799 0.036 -1.543 0
H -304.8 40.4 239.9 -304.8 40.4 239.9 -0.153 1.674 0.022 0
H -303.5 -129.4 286.9 -303.5 -129.4 286.9 0.625 2.366 -2.779 0
H 131.2 -197.3 58.2 131.2 -197.3 58.2 0.027 -0.021 -0.008 0
H 174.9 -69.1 169.0 174.9 -69.1 169.0 0.021 -0.002 0.019 0
H 254.9 -14.3 -51.2 254.9 -14.3 -51.2 -0.016 0.005 0.004 0
H 17.8 165.8 7.9 17.8 165.8 7.9 -0.004 0.006 0.002 0
H 169.6 166.5 96.0 169.6 166.5 96.0 0.008 -0.006 -0.011 0
H 150.1 207.7 -180.2 150.1 207.7 -180.2 -0.007 -0.013 -0.021 0
H 107.3 -145.1 -195.7 107.3 -145.1 -195.7 0.002 0.011 0.018 0
H -120.6 -69.2 -255.2 -120.6 -69.2 -255.2 0.015 0.011 0.016 0
H -110.8 66.3 -132.0 -110.8 66.3 -132.0 -0.017 0.044 0.027 0

Sum of the work: 38 zJ. Energy above the relaxed shape: 42 zJ

# N#C/C=C\N=[N+]=[N-]

9
positions, relaxed positions, forces, work
N -230.6 117.6 155.9 -230.0 119.5 157.1 -4.330 0.691 1.038 0
C -121.8 99.2 129.1 -119.3 99.9 129.2 5.779 -0.756 -1.238 7
C 18.6 79.2 98.1 18.0 78.2 97.8 -1.098 -1.209 -1.198 1
C 56.1 -3.9 -3.8 57.5 -1.0 -2.9 2.417 2.837 2.977 7
N -36.0 -66.6 -81.5 -35.5 -67.4 -83.0 -1.478 -0.012 0.391 -1
N 11.9 -136.7 -169.1 12.7 -137.8 -173.4 1.229 -3.759 -5.567 15
N 40.9 -202.9 -259.5 42.0 -205.0 -259.2 -0.920 2.282 3.448 -2
H 91.9 130.5 158.2 91.9 128.4 158.1 0.004 -0.066 -0.072 0
H 164.8 -16.0 -25.5 162.8 -14.9 -23.7 -1.602 -0.009 0.221 2

Sum of the work: 28 zJ. Energy above the relaxed shape: 28 zJ

# C#CC/C=C/C=C/C=C\c1ccc(C#N)cc1

30
positions, relaxed positions, forces, work
C 358.7 -360.9 -127.6 362.5 -352.1 -126.9 -0.515 -0.477 -3.816 -4
C 398.1 -326.3 -20.6 390.1 -322.8 -13.4 -0.075 2.607 5.436 24
C 418.7 -270.9 121.8 422.4 -286.4 124.3 4.013 -13.974 -6.252 108
C 329.0 -196.9 181.5 328.4 -186.7 185.9 -11.746 16.087 9.349 106
C 217.9 -122.8 135.3 221.1 -133.6 125.7 6.982 -8.230 -6.675 88
C 136.0 -28.7 191.8 133.6 -37.9 189.8 -3.676 -2.230 -7.432 22
C 24.6 8.9 120.9 25.1 15.2 129.9 1.800 3.457 10.529 59
C -58.7 98.5 204.5 -62.9 108.7 196.6 -4.996 2.950 -8.738 60
C -159.4 170.8 130.1 -169.0 172.8 143.6 -1.333 1.354 13.493 99
C -212.7 163.7 1.1 -214.2 169.3 3.9 -6.238 -1.220 1.857 4
C -133.2 171.5 -96.3 -125.2 169.9 -104.1 14.195 0.855 -12.845 106
C -166.8 168.4 -242.1 -171.7 167.4 -234.7 -11.607 -0.691 14.973 84
C -305.7 159.8 -252.9 -309.0 165.0 -259.7 0.616 1.588 -9.075 34
C -365.3 159.4 -396.4 -357.4 162.2 -394.6 8.497 0.855 22.176 55
N -400.1 152.0 -497.9 -396.7 159.7 -503.5 -6.585 -1.152 -18.495 36
C -397.9 171.6 -149.3 -399.2 166.9 -153.1 -5.217 -1.246 -13.602 32
C -351.4 157.9 -37.8 -351.7 169.9 -23.1 4.945 1.268 22.487 172
H 336.8 -376.8 -232.5 338.8 -378.7 -227.0 0.138 -0.227 1.290 4
H 516.6 -247.7 133.3 524.2 -246.6 127.5 4.811 2.461 0.232 19
H 419.7 -361.6 191.6 424.1 -377.0 185.5 0.290 0.157 -1.633 4
H 353.6 -151.1 289.6 351.9 -157.6 287.7 -0.013 -2.651 -3.292 12
H 201.0 -158.9 22.6 197.5 -162.8 24.0 -0.458 1.999 3.615 -1
H 140.8 -3.8 286.8 158.0 -8.1 291.3 0.868 1.996 6.977 19
H 5.6 -5.2 22.7 1.1 -15.7 28.9 -0.876 -1.227 -4.260 -5
H -48.1 128.1 308.0 -42.8 125.1 301.8 0.717 -0.771 -0.214 4
H -231.0 242.9 214.1 -230.4 231.8 210.5 3.159 -3.212 -4.250 26
H -16.2 181.3 -78.1 -19.0 175.5 -85.7 -4.052 -0.128 -0.400 8
H -107.9 169.2 -315.2 -102.4 168.4 -317.6 7.789 0.109 -8.994 32
H -502.2 161.1 -168.9 -505.4 166.4 -172.9 -0.789 0.730 -0.413 4
H -407.3 172.8 58.7 -421.6 171.7 59.3 -0.643 -1.043 -2.030 5

Sum of the work: 1216 zJ. Energy above the relaxed shape: 1192 zJ

# CC(=O)C[C@H](N)C(=O)NCc1ccccc1

32
positions, relaxed positions, forces, work
C -284.0 -331.6 -154.8 -283.8 -333.5 -154.0 0.323 -1.906 1.584 2
C -247.8 -269.4 -20.6 -246.1 -269.1 -24.0 1.139 -0.563 -2.814 6
O -318.3 -190.1 35.6 -320.8 -193.4 34.8 -1.144 0.716 0.993 0
C -109.8 -301.5 29.6 -108.8 -301.9 31.3 -0.471 -0.746 1.777 1
C -47.5 -183.9 101.6 -45.3 -182.0 101.9 2.427 1.421 1.049 4
N -104.5 -142.1 231.1 -105.1 -142.3 228.8 -0.020 1.420 -3.271 4
C -41.7 -63.7 5.7 -42.1 -64.7 3.6 -0.100 -2.824 -7.928 10
O -34.2 -85.8 -123.4 -32.4 -84.0 -117.1 -0.151 1.076 6.797 22
N -47.3 57.0 56.9 -47.9 56.7 60.6 0.140 -1.280 5.087 10
C -37.2 176.6 -13.2 -40.0 179.1 -16.7 -3.359 3.774 -5.193 19
C 98.6 237.5 -28.6 100.3 233.8 -24.9 3.388 -0.484 1.303 6
C 198.7 165.4 -101.5 196.3 168.0 -102.1 -0.008 2.999 0.817 4
C 330.5 215.3 -110.2 326.3 216.3 -108.2 -3.526 2.405 2.652 11
C 362.0 334.7 -38.6 362.0 330.8 -37.5 -1.580 -3.877 -1.323 7
C 268.1 395.8 41.2 267.0 396.9 39.2 1.288 2.343 0.453 0
C 139.0 352.0 46.4 136.6 348.3 45.4 -2.657 -2.679 -1.573 9
H -218.9 -293.0 -231.5 -219.0 -292.3 -231.5 0.569 0.301 -0.253 0
H -271.2 -442.1 -149.9 -265.7 -441.0 -150.0 0.232 1.066 -0.056 1
H -385.6 -313.8 -180.1 -387.8 -313.3 -177.7 -1.328 0.591 -0.225 1
H -45.7 -338.0 -47.8 -44.6 -336.1 -49.6 0.439 0.094 -1.105 1
H -117.9 -385.6 99.6 -119.8 -384.4 102.2 -0.170 0.142 0.150 0
H 59.5 -206.5 123.2 59.6 -205.9 121.2 -0.938 -0.011 -0.510 0
H -79.3 -202.9 303.5 -80.7 -208.2 301.4 0.485 -1.675 1.671 2
H -203.0 -144.8 214.3 -205.8 -142.5 218.7 -1.303 0.083 0.777 4
H -56.5 57.7 160.3 -56.5 57.8 160.9 0.193 -0.053 -1.697 -1
H -78.6 156.8 -120.3 -77.1 155.7 -116.3 1.074 0.303 2.798 6
H -108.3 253.3 29.4 -106.3 252.7 28.5 1.209 -1.328 -0.304 2
H 167.9 79.8 -156.5 167.6 79.2 -157.0 -0.209 -1.152 -0.469 0
H 401.4 166.1 -168.9 399.9 164.9 -168.5 1.647 -0.967 -1.170 -1
H 460.8 366.3 -43.2 463.2 368.3 -42.5 2.451 1.341 0.030 4
H 295.4 486.3 96.8 293.9 485.9 94.2 -0.071 -0.687 -0.318 1
H 63.6 403.6 103.8 62.5 400.0 105.2 0.028 0.154 0.270 0

Sum of the work: 137 zJ. Energy above the relaxed shape: 141 zJ